Conformers of CSCO/C=C\C(=O)O (calculated, isolated molecules, atoms numbered as in the SMILES, hydrogens last, from a machine-learned potential, ±0.1 kcal/mol)

{"conformer": "1", "shape": "C1-S2-C3-O4 -59°; S2-C3-O4-C5 -70°; C3-O4-C5-C6 161°; C5-C6-C7-O8 -6°; C6-C7-O9-H17 179°", "delta_e_kcal_per_mol": 0.00}
{"conformer": "2", "shape": "C1-S2-C3-O4 -64°; S2-C3-O4-C5 -65°; C3-O4-C5-C6 170°; C5-C6-C7-O8 -179°; C6-C7-O9-H17 1°", "delta_e_kcal_per_mol": 0.61}
{"conformer": "3", "shape": "C1-S2-C3-O4 -66°; S2-C3-O4-C5 -62°; C3-O4-C5-C6 -12°; C5-C6-C7-O8 -22°; C6-C7-O9-H17 178°", "delta_e_kcal_per_mol": 1.63}
{"conformer": "4", "shape": "C1-S2-C3-O4 70°; S2-C3-O4-C5 -171°; C3-O4-C5-C6 -171°; C5-C6-C7-O8 -177°; C6-C7-O9-H17 0°", "delta_e_kcal_per_mol": 2.54}
{"conformer": "5", "shape": "C1-S2-C3-O4 -71°; S2-C3-O4-C5 177°; C3-O4-C5-C6 -174°; C5-C6-C7-O8 177°; C6-C7-O9-H17 -1°", "delta_e_kcal_per_mol": 2.61}